## Computed proton affinities (gas phase, 298.15 K, from a machine-learned potential, ±0.02 eV)

### C#Cc1nc(S)cc(C(F)(F)F)n1

{"ion_formed": "C#Cc1nc(S)cc(C(F)(F)F)[nH+]1", "atom": "N", "proton_affinity_ev": 9.091}
{"ion_formed": "C#Cc1nc(C(F)(F)F)cc(S)[nH+]1", "atom": "N", "proton_affinity_ev": 8.922}
{"ion_formed": "C#Cc1nc([SH2+])cc(C(F)(F)F)n1", "atom": "S", "proton_affinity_ev": 7.422}

### CSC1CCCC1Br

{"ion_formed": "C[SH+]C1CCCC1Br", "atom": "S", "proton_affinity_ev": 8.845}

### CC(C)(C)c1ccc2c(CN)c[nH]c2c1

{"ion_formed": "CC(C)(C)c1ccc2c(C[NH3+])c[nH]c2c1", "atom": "N", "proton_affinity_ev": 9.868}

### O=C(C=CCS)CCc1ccccc1

{"ion_formed": "[OH+]=C(C=CCS)CCc1ccccc1", "atom": "O", "proton_affinity_ev": 9.157}
{"ion_formed": "O=C(C=CC[SH2+])CCc1ccccc1", "atom": "S", "proton_affinity_ev": 8.769}